Calculated bond dissociation enthalpies (isolated molecules, 298.15 K, from a machine-learned potential, ±0.6 kcal/mol):

CS(=O)(=O)CC(=O)C(=O)CCC(=O)O

bond	radicals formed	bond dissociation enthalpy (kcal/mol)
C-S	methyl radical, [CH3] + O=C(O)CCC(=O)C(=O)C[S](=O)=O	74.0
C-S	C[S](=O)=O + [CH2]C(=O)C(=O)CCC(=O)O	62.4
C-C	[CH2]S(C)(=O)=O + O=[C]C(=O)CCC(=O)O	86.6
C-C	CS(=O)(=O)C[C]=O + O=[C]CCC(=O)O	76.8
C-C	CS(=O)(=O)CC(=O)[C]=O + [CH2]CC(=O)O	85.2
C-C	[CH2]C(=O)C(=O)CS(C)(=O)=O + [CH2]C(=O)O	80.6
C-C	[CH2]CC(=O)C(=O)CS(C)(=O)=O + O=[C]O	93.9
C-O	CS(=O)(=O)CC(=O)C(=O)CC[C]=O + hydroxyl radical, [OH]	109.9
C-H	[CH2]S(=O)(=O)CC(=O)C(=O)CCC(=O)O + hydrogen atom, [H]	104.4
C-H	CS(=O)(=O)[CH]C(=O)C(=O)CCC(=O)O + hydrogen atom, [H]	98.9
C-H	CS(=O)(=O)CC(=O)C(=O)[CH]CC(=O)O + hydrogen atom, [H]	92.2
C-H	CS(=O)(=O)CC(=O)C(=O)C[CH]C(=O)O + hydrogen atom, [H]	95.8
O-H	CS(=O)(=O)CC(=O)C(=O)CCC([O])=O + hydrogen atom, [H]	110.4

CCC(C)OC(=O)CNC(C)=O

bond	radicals formed	bond dissociation enthalpy (kcal/mol)
C-C	methyl radical, [CH3] + [CH2]C(C)OC(=O)CNC(C)=O	91.3
C-C	ethyl radical, [CH2]C + C[CH]OC(=O)CNC(C)=O	89.4
C-C	CC[CH]OC(=O)CNC(C)=O + methyl radical, [CH3]	90.8
C-O	C[CH]CC + CC(=O)NCC([O])=O	93.7
C-O	CCC(C)[O] + CC(=O)NC[C]=O	103.4
C-C	CCC(C)O[C]=O + [CH2]NC(C)=O	87.0
C-N	[CH2]C(=O)OC(C)CC + CC([NH])=O	92.6
C-N	CCC(C)OC(=O)C[NH] + acetyl radical, C[C]=O	96.9
C-C	CCC(C)OC(=O)CN[C]=O + methyl radical, [CH3]	89.1
C-H	[CH2]CC(C)OC(=O)CNC(C)=O + hydrogen atom, [H]	101.9
C-H	C[CH]C(C)OC(=O)CNC(C)=O + hydrogen atom, [H]	99.8
C-H	CC[C](C)OC(=O)CNC(C)=O + hydrogen atom, [H]	99.9
C-H	[CH2]C(CC)OC(=O)CNC(C)=O + hydrogen atom, [H]	102.9
C-H	CCC(C)OC(=O)[CH]NC(C)=O + hydrogen atom, [H]	84.4
N-H	CCC(C)OC(=O)C[N]C(C)=O + hydrogen atom, [H]	108.7
C-H	[CH2]C(=O)NCC(=O)OC(C)CC + hydrogen atom, [H]	98.5